Computed tautomers (gas phase, 298.15 K, ±0.5 kcal/mol)

| tautomer A | tautomer B | ΔH (A to B) (kcal/mol) | ΔG (A to B) (kcal/mol) |
| --- | --- | --- | --- |
| C=Cc1cnc(C(C)C)cn1 | C=CC1=CNC(=C(C)C)C=N1 | 20.4 | 19.6 |
| CC(=O)Nc1cncc(F)c1 | C=C(O)Nc1cncc(F)c1 | 24.3 | 24.9 |
| CC(=O)Nc1cncc(F)c1 | CC(O)=Nc1cncc(F)c1 | 11.1 | 11.6 |
| C=Cc1cc(C)[nH]n1 | CC=C1C=C(C)N=N1 | 19.1 | 19.2 |
| COC1CC(C(C)=O)C(=O)O1 | COC1CC(C(C)=O)=C(O)O1 | 8.9 | 9.1 |
| COC1CC(C(C)=O)C(=O)O1 | COC1CC(=C(C)O)C(=O)O1 | 0.4 | 1.0 |
| COC1CC(C(C)=O)C(=O)O1 | C=C(O)C1CC(OC)OC1=O | 10.8 | 11.9 |
| COC1CC(C(C)=O)C(=O)O1 | C=C(O)C1=C(O)OC(OC)C1 | 28.3 | 28.9 |